Reaction thermochemistry (computed, isolated molecules, 298.15 K, ±0.9 kcal/mol):

{"reaction": "C=CCNC(=O)c1cccc(S(C)(=O)=O)c1 + water (O) → CC(O)CNC(=O)c1cccc(S(C)(=O)=O)c1", "heat_of_reaction_kcal_per_mol": -14.9}
{"reaction": "C=CCNC(=O)c1cccc(S(C)(=O)=O)c1 + water (O) → CS(=O)(=O)c1cccc(C(=O)NCCCO)c1", "heat_of_reaction_kcal_per_mol": -13.5}
{"reaction": "C=CCNC(=O)c1cccc(S(C)(=O)=O)c1 + chlorine (ClCl) → C=CCNC(=O)c1cc(S(C)(=O)=O)ccc1Cl + hydrogen chloride (Cl)", "heat_of_reaction_kcal_per_mol": -25.7}
{"reaction": "C=CCNC(=O)c1cccc(S(C)(=O)=O)c1 + chlorine (ClCl) → C=CCNC(=O)c1cccc(S(=O)(=O)CCl)c1 + hydrogen chloride (Cl)", "heat_of_reaction_kcal_per_mol": -23.2}
{"reaction": "C=CCNC(=O)c1cccc(S(C)(=O)=O)c1 + hydrogen chloride (Cl) → CC(Cl)CNC(=O)c1cccc(S(C)(=O)=O)c1", "heat_of_reaction_kcal_per_mol": -19.5}
{"reaction": "C=CCNC(=O)c1cccc(S(C)(=O)=O)c1 + hydrogen bromide (Br) → CC(Br)CNC(=O)c1cccc(S(C)(=O)=O)c1", "heat_of_reaction_kcal_per_mol": -21.3}
{"reaction": "C=CCNC(=O)c1cccc(S(C)(=O)=O)c1 + hydrogen chloride (Cl) → CS(=O)(=O)c1cccc(C(=O)NCCCCl)c1", "heat_of_reaction_kcal_per_mol": -16.0}
{"reaction": "C=CCNC(=O)c1cccc(S(C)(=O)=O)c1 + hydrogen bromide (Br) → CS(=O)(=O)c1cccc(C(=O)NCCCBr)c1", "heat_of_reaction_kcal_per_mol": -18.0}